Calculated bond dissociation enthalpy by substituent (gas phase, 298.15 K, ±0.5 kcal/mol):

{"substituent": "isopropenyl", "molecule": "C=C(C)CC(CN)OC", "product": "C=C(C)CC(C[NH])OC + [H]", "bond_dissociation_enthalpy_kcal_per_mol": 99.9}
{"substituent": "4-aminophenyl", "molecule": "COC(CN)Cc1ccc(N)cc1", "product": "COC(C[NH])Cc1ccc(N)cc1 + [H]", "bond_dissociation_enthalpy_kcal_per_mol": 100.2}
{"substituent": "vinyl", "molecule": "C=CCC(CN)OC", "product": "C=CCC(C[NH])OC + [H]", "bond_dissociation_enthalpy_kcal_per_mol": 100.3}
{"substituent": "dimethylamino", "molecule": "COC(CN)CN(C)C", "product": "COC(C[NH])CN(C)C + [H]", "bond_dissociation_enthalpy_kcal_per_mol": 100.3}
{"substituent": "H", "molecule": "COC(C)CN", "product": "COC(C)C[NH] + [H]", "bond_dissociation_enthalpy_kcal_per_mol": 100.5}
{"substituent": "carboxy", "molecule": "COC(CN)CC(=O)O", "product": "COC(C[NH])CC(=O)O + [H]", "bond_dissociation_enthalpy_kcal_per_mol": 100.7}
{"substituent": "methylthio", "molecule": "COC(CN)CSC", "product": "COC(C[NH])CSC + [H]", "bond_dissociation_enthalpy_kcal_per_mol": 100.8}